Bonds broken and formed, computed (gas phase, 298.15 K, bond dissociation enthalpies in kJ/mol, from a machine-learned potential, ±2 kJ/mol)

CP(C)C(CC(F)F)N=O + C -> CC(N=O)P(C)C + CC(F)F: ΔH 3.3 kJ/mol
  broken: C-C in CP(C)C(CC(F)F)N=O 249.7, C-H in C 438.0
  formed: C-C in CC(N=O)P(C)C 245.4, C-H in CC(F)F 439.0